Calculated conformers of COC(=O)[C@@H](c1ccns1)[C@@H](NN)OCc1nnns1 (isolated molecules, atoms numbered as in the SMILES, hydrogens last, from a machine-learned potential, ±0.1 kcal/mol)

conformer  shape                                                                                         energy above the lowest (kcal/mol)
1          C1-O2-C3-O4 -1°; O2-C3-C5-C6 115°; C3-C5-C6-C7 46°; C3-C5-C11-N12 56°; C5-C11-N12-N13 66°     0.00
2          C1-O2-C3-O4 -2°; O2-C3-C5-C6 126°; C3-C5-C6-C7 -147°; C3-C5-C11-N12 59°; C5-C11-N12-N13 65°   0.42
3          C1-O2-C3-O4 -1°; O2-C3-C5-C6 176°; C3-C5-C6-C7 49°; C3-C5-C11-N12 -175°; C5-C11-N12-N13 -67°  1.37
4          C1-O2-C3-O4 -1°; O2-C3-C5-C6 111°; C3-C5-C6-C7 36°; C3-C5-C11-N12 62°; C5-C11-N12-N13 66°     1.86
5          C1-O2-C3-O4 0°; O2-C3-C5-C6 -65°; C3-C5-C6-C7 72°; C3-C5-C11-N12 -70°; C5-C11-N12-N13 -177°   4.76